Vibrations, calculated (isolated molecules, harmonic)

**C(=N/c1ccccc1S[C@@]12CCCC[C@H]1CSCC2)/C1CCC1, C20H27NS2**

Vibrational wavenumbers, cm⁻¹: 9, 26, 44, 60, 68, 80, 94, 118, 138, 147, 154, 181, 188, 245, 261, 280, 292, 294, 324, 342, 365, 368, 393, 402, 422, 452, 473, 479, 500, 525, 547, 564, 577, 595, 600, 669, 686, 692, 756, 762, 772, 780, 787, 800, 814, 836, 844, 868, 883, 887, 915, 916, 928, 944, 951, 970, 977, 980, 987, 994, 998, 1014, 1050, 1054, 1058, 1082, 1098, 1100, 1104, 1114, 1138, 1143, 1145, 1163, 1173, 1175, 1193, 1202, 1209, 1217, 1228, 1248, 1258, 1259, 1266, 1272, 1279, 1282, 1284, 1297, 1298, 1308, 1330, 1346, 1347, 1366, 1372, 1372, 1390, 1393, 1395, 1425, 1462, 1468, 1470, 1473, 1482, 1485, 1489, 1492, 1493, 1496, 1505, 1516, 1604, 1633, 1709, 2993, 3009, 3016, 3018, 3029, 3039, 3043, 3054, 3057, 3060, 3070, 3070, 3073, 3076, 3077, 3079, 3088, 3092, 3097, 3120, 3127, 3138, 3144, 3182, 3194, 3201, 3212
Zero-point energy: 271.0 kcal/mol
Entropy at 298.15 K (vibrations below 60 cm^-1 counted as 60): 633.6 J/(mol K)
Rotational constants (GHz): 0.288, 0.190, 0.153

**O=C(O)[C@@H]1CCC[C@@H](c2ccccc2)N1, C12H15NO2**

Vibrational wavenumbers, cm⁻¹: 32, 42, 61, 99, 124, 172, 256, 278, 290, 306, 380, 411, 420, 476, 514, 527, 556, 582, 627, 628, 672, 712, 740, 770, 795, 811, 856, 863, 874, 899, 930, 940, 968, 991, 1006, 1017, 1028, 1050, 1080, 1085, 1101, 1120, 1160, 1163, 1172, 1195, 1214, 1230, 1241, 1296, 1302, 1314, 1332, 1349, 1354, 1374, 1377, 1389, 1403, 1409, 1481, 1488, 1492, 1503, 1506, 1532, 1633, 1654, 1808, 2978, 3019, 3034, 3036, 3059, 3084, 3092, 3122, 3170, 3180, 3190, 3198, 3206, 3523, 3763
Zero-point energy: 160.3 kcal/mol
Entropy at 298.15 K (vibrations below 60 cm^-1 counted as 60): 471.9 J/(mol K)
Rotational constants (GHz): 1.378, 0.333, 0.307

**CC(=O)CC(=O)C[N+](=O)[O-], C5H7NO4**

Vibrational wavenumbers, cm⁻¹: 27, 60, 80, 86, 140, 162, 215, 307, 386, 455, 465, 474, 524, 620, 650, 754, 805, 842, 882, 949, 968, 1031, 1048, 1169, 1194, 1208, 1265, 1318, 1342, 1400, 1408, 1451, 1458, 1473, 1486, 1610, 1776, 1789, 3045, 3061, 3108, 3115, 3119, 3169, 3205
Zero-point energy: 78.8 kcal/mol
Entropy at 298.15 K (vibrations below 60 cm^-1 counted as 60): 426.3 J/(mol K)
Rotational constants (GHz): 1.793, 1.122, 0.821

**CCN(C)C(=O)CCOC, C7H15NO2**

Vibrational wavenumbers, cm⁻¹: 47, 62, 74, 98, 103, 116, 168, 210, 226, 237, 299, 339, 410, 421, 461, 499, 588, 687, 766, 798, 864, 935, 984, 1038, 1040, 1088, 1104, 1115, 1155, 1166, 1172, 1190, 1219, 1256, 1283, 1294, 1323, 1370, 1396, 1416, 1420, 1438, 1466, 1481, 1490, 1500, 1500, 1504, 1510, 1513, 1529, 1532, 1541, 1710, 2993, 3000, 3028, 3039, 3040, 3053, 3057, 3080, 3094, 3114, 3120, 3131, 3141, 3142, 3170
Zero-point energy: 139.2 kcal/mol
Entropy at 298.15 K (vibrations below 60 cm^-1 counted as 60): 462.6 J/(mol K)
Rotational constants (GHz): 1.713, 0.847, 0.723

**C=C[C@@H](N/C=C/C=O)P(C)C, C8H14NOP**

Vibrational wavenumbers, cm⁻¹: 37, 52, 73, 96, 124, 153, 168, 177, 196, 211, 245, 261, 289, 313, 335, 378, 436, 503, 549, 634, 647, 695, 736, 817, 826, 832, 880, 930, 944, 951, 970, 972, 1015, 1022, 1053, 1134, 1172, 1209, 1250, 1290, 1316, 1319, 1330, 1334, 1345, 1431, 1458, 1465, 1466, 1475, 1479, 1528, 1681, 1685, 1732, 2884, 3024, 3029, 3031, 3117, 3118, 3133, 3141, 3141, 3152, 3160, 3218, 3238, 3623
Zero-point energy: 129.6 kcal/mol
Entropy at 298.15 K (vibrations below 60 cm^-1 counted as 60): 492.9 J/(mol K)
Rotational constants (GHz): 1.639, 0.452, 0.397

**NC(=O)c1c(O)nnc2c1CS[C@@H](OC(F)(F)F)C2, C9H8F3N3O3S**

Vibrational wavenumbers, cm⁻¹: 27, 37, 50, 64, 76, 102, 135, 165, 212, 224, 264, 292, 330, 347, 373, 388, 398, 433, 439, 472, 482, 503, 529, 560, 578, 585, 607, 619, 637, 661, 680, 688, 725, 753, 760, 811, 833, 873, 881, 944, 976, 1045, 1048, 1084, 1131, 1157, 1185, 1195, 1197, 1213, 1249, 1251, 1267, 1298, 1316, 1326, 1353, 1381, 1403, 1443, 1464, 1476, 1491, 1610, 1625, 1638, 1749, 3047, 3070, 3103, 3132, 3178, 3588, 3724, 3754
Zero-point energy: 115.4 kcal/mol
Entropy at 298.15 K (vibrations below 60 cm^-1 counted as 60): 546.3 J/(mol K)
Rotational constants (GHz): 0.833, 0.170, 0.150